Computed reaction thermochemistry (isolated molecules, 298.15 K, ±3 kJ/mol):

| reaction | type | heat of reaction (kJ/mol) |
| --- | --- | --- |
| CN(C)C(C)(N)C#N + methane (C) → ethane (CC) + CN(C)C(N)C#N | exchange of groups with methane | 20 |
| CSCC(=O)c1cccc(OC(C)=O)c1 + chlorine (ClCl) → CSCC(=O)c1cc(OC(C)=O)ccc1Cl + hydrogen chloride (Cl) | chlorination of the aromatic ring | -106 |
| CSC1CC(S)CO1 + hydrogen peroxide (OO) → CS(=O)C1CC(S)CO1 + water (O) | oxidation of the sulfur atom with hydrogen peroxide | -215 |